Relaxed molecules, calculated positions (Å). Atoms in the order of the SMILES, hydrogens last

## C#C/C=C/c1ccccc1

Double bond: C3=C4
Triple bond: C1#C2
Aromatic bonds: C5:C6, C5:C10, C6:C7, C7:C8, C8:C9, C9:C10

atom x y z
C1 3.526 -0.906 2.994
C2 2.756 -0.500 2.157
C3 1.873 0.000 1.162
C4 0.669 -0.550 0.916
C5 -0.296 -0.105 -0.088
C6 -1.525 -0.766 -0.167
C7 -2.483 -0.388 -1.100
C8 -2.226 0.662 -1.974
C9 -1.005 1.327 -1.906
C10 -0.049 0.950 -0.975
H11 4.200 -1.267 3.732
H12 2.217 0.860 0.601
H13 0.372 -1.405 1.512
H14 -1.727 -1.583 0.511
H15 -3.428 -0.913 -1.145
H16 -2.968 0.958 -2.701
H17 -0.797 2.144 -2.584
H18 0.894 1.478 -0.943

## CSC[C@@H](OC(C)=O)C(C)(C)C

Double bond: C6=O8

atom x y z
C1 -2.451 -2.322 0.350
S2 -2.735 -0.802 -0.572
C3 -1.639 0.319 0.321
C4 -0.157 0.005 0.163
O5 0.139 0.056 -1.244
C6 0.353 -1.117 -1.873
C7 0.447 -0.907 -3.353
O8 0.454 -2.180 -1.315
C9 0.797 0.962 0.894
C10 0.640 2.401 0.408
C11 2.229 0.492 0.635
C12 0.525 0.888 2.397
H13 -1.446 -2.702 0.177
H14 -2.628 -2.163 1.412
H15 -3.172 -3.048 -0.020
H16 -1.856 1.308 -0.080
H17 -1.914 0.309 1.374
H18 0.045 -1.008 0.512
H19 1.098 -0.066 -3.577
H20 -0.548 -0.671 -3.727
H21 0.812 -1.811 -3.825
H22 -0.345 2.802 0.643
H23 1.379 3.035 0.898
H24 0.793 2.467 -0.668
H25 2.932 1.114 1.191
H26 2.365 -0.543 0.952
H27 2.481 0.560 -0.423
H28 -0.449 1.302 2.657
H29 0.567 -0.141 2.755
H30 1.281 1.461 2.934